Bond dissociation enthalpies, calculated (gas phase, 298.15 K, some bonds left out, machine-learned potential, ±0.02 eV)

C#CCC(CC=O)=NC:

bond	radicals formed	bond dissociation enthalpy (eV)
C-C	[C]#C + [CH2]C(CC=O)=NC	4.930
C-C	C#C[CH2] + CN=[C]CC=O	3.249
C-C	C#CC[C]=NC + [CH2]C=O	3.498
C-C	C#CCC([CH2])=NC + formyl radical ([CH]=O)	3.134
C-N	C#CCC(=[N])CC=O + methyl radical ([CH3])	3.153
C-H	[C]#CCC(CC=O)=NC + hydrogen atom ([H])	5.780
C-H	C#C[CH]C(CC=O)=NC + hydrogen atom ([H])	3.519
C-H	C#CCC([CH]C=O)=NC + hydrogen atom ([H])	3.746
C-H	C#CCC(C[C]=O)=NC + hydrogen atom ([H])	3.865
C-H	C#CCC(CC=O)=N[CH2] + hydrogen atom ([H])	3.794

C1CC2CNNC2CN1:

bond	radicals formed	bond dissociation enthalpy (eV)
C-H	[CH]1CC2CNNC2CN1 + hydrogen atom ([H])	3.893
C-H	[CH]1CNCC2NNCC12 + hydrogen atom ([H])	4.228
C-H	C1C[C]2CNNC2CN1 + hydrogen atom ([H])	4.072
C-H	[CH]1NNC2CNCCC12 + hydrogen atom ([H])	4.000
N-H	C1CC2C[N]NC2CN1 + hydrogen atom ([H])	3.217
N-H	C1CC2CN[N]C2CN1 + hydrogen atom ([H])	3.344
C-H	C1CC2CNN[C]2CN1 + hydrogen atom ([H])	3.938
C-H	[CH]1NCCC2CNNC12 + hydrogen atom ([H])	3.978
N-H	C1CC2CNNC2C[N]1 + hydrogen atom ([H])	4.094

OCC1CNSC1:

bond	radicals formed	bond dissociation enthalpy (eV)
C-O	hydroxyl radical ([OH]) + [CH2]C1CNSC1	4.064
C-C	[CH2]O + [CH]1CNSC1	3.656
O-H	[O]CC1CNSC1 + hydrogen atom ([H])	4.556
C-H	O[CH]C1CNSC1 + hydrogen atom ([H])	4.127
C-H	OC[C]1CNSC1 + hydrogen atom ([H])	4.233
C-H	OCC1[CH]NSC1 + hydrogen atom ([H])	4.065
N-H	OCC1C[N]SC1 + hydrogen atom ([H])	3.399
C-H	OCC1[CH]SNC1 + hydrogen atom ([H])	3.865

CS(=O)C=C[N+](=O)[O-]:

bond	radicals formed	bond dissociation enthalpy (eV)
C-S	methyl radical ([CH3]) + O=[S]C=C[N+](=O)[O-]	2.232
C-S	C[S]=O + [CH]=C[N+](=O)[O-]	2.803
C-H	[CH2]S(=O)C=C[N+](=O)[O-] + hydrogen atom ([H])	4.454
C-H	CS(=O)[C]=C[N+](=O)[O-] + hydrogen atom ([H])	4.858
C-H	CS(=O)C=[C][N+](=O)[O-] + hydrogen atom ([H])	5.028
C-N	[CH]=CS(C)=O + O=[N+][O-]	2.953

O=C(O)C[N+](=O)[O-]:

bond	radicals formed	bond dissociation enthalpy (eV)
C-O	O=[C]C[N+](=O)[O-] + hydroxyl radical ([OH])	4.722
C-C	O=[C]O + [CH2][N+](=O)[O-]	3.760
O-H	[O]C(=O)C[N+](=O)[O-] + hydrogen atom ([H])	4.879
C-H	O=C(O)[CH][N+](=O)[O-] + hydrogen atom ([H])	4.197
C-N	[CH2]C(=O)O + O=[N+][O-]	2.214

FC(F)(F)OC1C=N1:

bond	radicals formed	bond dissociation enthalpy (eV)
C-F	fluorine atom ([F]) + F[C](F)OC1C=N1	5.548
C-O	[O]C(F)(F)F + [CH]1C=N1	4.528
C-H	FC(F)(F)O[C]1C=N1 + hydrogen atom ([H])	4.642
C-H	FC(F)(F)OC1[C]=N1 + hydrogen atom ([H])	4.400

CC(C)CC(=O)CCl:

bond	radicals formed	bond dissociation enthalpy (eV)
C-C	methyl radical ([CH3]) + C[CH]CC(=O)CCl	3.841
C-C	isopropyl radical (C[CH]C) + [CH2]C(=O)CCl	3.558
C-C	[CH2]C(C)C + O=[C]CCl	3.665
C-C	CC(C)C[C]=O + [CH2]Cl	3.456
C-Cl	[CH2]C(=O)CC(C)C + chlorine atom ([Cl])	3.308
C-H	[CH2]C(C)CC(=O)CCl + hydrogen atom ([H])	4.421
C-H	C[C](C)CC(=O)CCl + hydrogen atom ([H])	4.198
C-H	CC(C)[CH]C(=O)CCl + hydrogen atom ([H])	3.963
C-H	CC(C)CC(=O)[CH]Cl + hydrogen atom ([H])	3.970

C=CC(C)CC(C)(C)C:

bond	radicals formed	bond dissociation enthalpy (eV)
C-C	vinyl radical ([CH]=C) + C[CH]CC(C)(C)C	4.213
C-C	C=C[CH]CC(C)(C)C + methyl radical ([CH3])	3.118
C-C	C=C[CH]C + [CH2]C(C)(C)C	3.116
C-C	[CH2]C(C)C=C + tert-butyl radical (C[C](C)C)	3.679
C-C	C=CC(C)C[C](C)C + methyl radical ([CH3])	3.683
C-H	[CH]=CC(C)CC(C)(C)C + hydrogen atom ([H])	4.813
C-H	C=[C]C(C)CC(C)(C)C + hydrogen atom ([H])	4.674
C-H	C=C[C](C)CC(C)(C)C + hydrogen atom ([H])	3.532
C-H	[CH2]C(C=C)CC(C)(C)C + hydrogen atom ([H])	4.418
C-H	C=CC(C)[CH]C(C)(C)C + hydrogen atom ([H])	4.262
C-H	[CH2]C(C)(C)CC(C)C=C + hydrogen atom ([H])	4.431